Computed positions (bohr), displacements from the relaxed shape (bohr), forces (hartree/bohr, ±0.00018) and work on the way back, half of force times distance (hartree), distorted molecules. Atoms in the order of the SMILES, hydrogens last

# O/C=C(\F)C1CC1

14
positions, displacements, forces, work
O 2.955 1.829 4.228 -0.203 -0.126 -0.134 0.0341 0.0244 0.0746 0.0100
C 2.387 0.694 2.166 -0.018 -0.042 -0.067 0.0615 -0.0710 0.0225 -0.0002
C 0.886 1.638 0.592 0.285 0.080 -0.094 -0.0914 0.0601 -0.0103 0.0101
F -0.341 3.891 1.547 0.170 0.086 0.243 0.0164 -0.0095 -0.0096 0.0002
C -0.438 0.657 -1.399 -0.047 0.272 0.214 -0.0227 -0.0788 -0.1687 0.0282
C -3.007 -1.264 -1.682 -0.164 -0.201 -0.207 0.1546 0.0069 0.1327 0.0271
C -0.469 -2.675 -1.976 -0.070 -0.230 -0.121 -0.0255 0.0759 0.0415 0.0103
H 2.182 3.467 4.455 -0.005 -0.019 -0.046 -0.0039 -0.0077 -0.0103 -0.0003
H 3.314 -1.171 1.918 -0.091 -0.173 0.046 -0.0078 0.0187 -0.0005 0.0013
H 0.108 1.456 -3.414 0.184 0.015 -0.080 -0.0156 -0.0121 0.0432 0.0033
H -3.380 -1.006 0.330 0.345 0.197 -0.028 -0.0304 -0.0170 -0.0104 0.0068
H -4.089 -0.927 -3.109 0.032 -0.025 -0.055 -0.0689 0.0211 -0.0800 -0.0008
H 0.060 -3.305 -3.780 0.062 -0.087 -0.082 0.0095 -0.0028 -0.0196 -0.0012
H 0.438 -3.486 -0.326 0.123 0.050 -0.039 -0.0102 -0.0082 -0.0051 0.0007

Sum of the work: 0.0955 hartree. Energy above the relaxed shape: 0.1050 hartree

# CCCCC(C)(C)C

26
positions, displacements, forces, work
C 4.772 -1.598 -4.790 0.204 -0.063 0.173 -0.1633 0.0576 -0.1091 0.0279
C 1.803 -1.772 -3.952 -0.106 0.049 -0.047 0.0877 -0.0195 0.0369 0.0060
C 1.608 -0.320 -1.510 0.068 0.046 -0.061 -0.0819 -0.0430 0.0019 0.0038
C -1.204 -0.979 -0.410 -0.078 -0.321 -0.004 0.1250 0.4054 -0.0513 0.0698
C -1.597 0.397 2.125 0.112 -0.320 0.043 -0.0495 0.0883 -0.0465 0.0179
C -0.018 -0.341 4.276 -0.007 -0.091 0.070 0.0440 0.0119 0.0100 0.0003
C -4.483 0.145 2.700 -0.022 -0.043 -0.073 0.0307 0.0871 0.0552 0.0042
C -1.337 3.761 1.773 0.015 0.195 -0.012 -0.0684 -0.1373 0.0447 0.0142
H 6.072 -2.261 -3.774 0.103 -0.019 -0.147 0.0978 -0.0492 0.0935 0.0014
H 4.793 -2.446 -6.608 -0.007 0.120 0.122 0.0078 -0.0212 -0.0170 0.0023
H 4.927 0.317 -5.429 -0.073 -0.129 -0.102 0.0152 0.0177 0.0122 0.0023
H 0.520 -1.227 -5.357 -0.012 -0.065 -0.061 -0.0128 0.0136 -0.0220 -0.0003
H 1.461 -3.737 -3.489 -0.036 0.082 0.092 -0.0044 -0.0063 -0.0028 0.0003
H 1.608 1.655 -1.802 -0.349 0.026 -0.013 0.0066 0.0205 0.0001 0.0009
H 2.894 -0.932 -0.110 -0.027 0.099 -0.044 0.0220 -0.0035 0.0087 0.0007
H -2.499 0.178 -1.868 -0.028 0.176 -0.033 0.0213 -0.0309 0.0304 0.0035
H -1.754 -2.459 -0.276 -0.238 0.213 -0.142 -0.1050 -0.3382 0.0199 0.0249
H -0.724 0.664 6.011 -0.171 0.059 0.007 0.0150 -0.0125 -0.0138 0.0017
H 2.168 0.018 3.887 0.200 -0.189 0.019 -0.0472 -0.0014 0.0123 0.0045
H -0.165 -2.350 4.471 0.009 -0.053 0.069 -0.0011 -0.0157 0.0118 -0.0008
H -4.586 -1.709 3.024 0.201 0.126 0.029 -0.0278 -0.0773 0.0145 0.0075
H -5.848 0.913 1.377 -0.116 0.030 0.070 0.0072 -0.0037 -0.0073 0.0007
H -4.841 1.255 4.664 0.120 0.140 0.120 0.0038 -0.0285 -0.0423 0.0043
H -2.301 4.155 0.247 0.183 -0.134 0.027 -0.0578 0.0261 -0.0740 0.0080
H -2.047 4.266 3.467 -0.107 -0.281 -0.034 -0.0199 0.0297 0.0500 0.0040
H 0.395 3.934 1.486 -0.223 -0.119 0.055 0.1551 0.0300 -0.0161 0.0195

Sum of the work: 0.2296 hartree. Energy above the relaxed shape: 0.2178 hartree

# COC(=O)[C@@H](O)C(=O)CO

18
positions, displacements, forces, work
C 0.858 0.258 -5.417 0.001 0.181 0.219 0.0071 -0.0857 -0.0359 0.0117
O 1.400 0.736 -2.687 0.080 -0.097 0.380 -0.0469 0.0184 -0.0547 0.0132
C -0.843 1.332 -1.444 -0.111 0.096 0.266 0.0894 -0.0537 -0.0898 0.0195
O -2.819 0.822 -2.295 0.060 -0.233 0.163 -0.0568 0.0062 -0.0114 0.0034
C -0.157 2.043 0.957 -0.004 0.062 -0.052 -0.0356 0.0588 0.1050 0.0008
O -2.487 2.512 2.277 -0.090 -0.149 0.055 -0.0538 -0.0062 -0.0518 -0.0015
C 1.109 0.129 2.417 -0.031 0.349 0.055 0.0674 -0.1495 0.0354 0.0262
O 3.386 -0.633 2.313 0.020 0.018 0.223 -0.0658 0.0481 -0.0023 0.0005
C -0.664 -1.927 4.058 -0.185 -0.074 0.014 0.1213 0.1032 0.0876 0.0144
O 0.702 -3.897 5.020 -0.210 -0.009 0.023 0.0609 -0.0138 -0.0300 0.0067
H -0.314 1.394 -6.770 -0.166 -0.170 -0.138 0.0080 0.0116 0.0365 0.0042
H 2.737 -0.021 -6.332 0.027 0.206 0.120 -0.0126 0.0095 0.0142 -0.0017
H -0.127 -1.893 -5.899 0.126 -0.245 -0.225 0.0253 0.0578 0.0294 0.0088
H 1.095 3.619 1.213 -0.095 0.072 0.235 0.0024 0.0194 -0.0160 0.0013
H -3.969 2.081 0.845 -0.230 -0.285 -0.174 0.0591 0.0172 0.0580 0.0143
H -1.036 -0.821 5.793 0.193 -0.151 0.232 -0.0231 0.0035 -0.0157 0.0043
H -2.046 -2.402 3.026 0.059 0.112 0.077 -0.1125 -0.0352 -0.0748 0.0082
H 2.471 -3.620 4.297 -0.151 0.035 -0.105 -0.0337 -0.0094 0.0163 -0.0015

Sum of the work: 0.1327 hartree. Energy above the relaxed shape: 0.1346 hartree